C52 fullerenes with a closed shell (±0.17 eV), calculated

cage,pairs of pentagons that share an edge,roundness (shortest over longest axis),energy above the lowest C52 cage with a closed shell (eV)
C52 no. 423,7,0.83,1.47
C52 no. 138,9,0.64,4.71
C52 no. 318,8,0.72,3.36
C52 no. 224,10,0.78,4.37
C52 no. 53,10,0.63,5.23
C52 no. 427,8,0.85,3.09
C52 no. 20,14,0.59,7.55
C52 no. 99,12,0.69,6.05

---

C60 fullerenes with a closed shell (from a machine-learned potential, ±0.17 eV)

cage          pairs of pentagons that share an edge  roundness (shortest over longest axis)  energy above the lowest C60 cage with a closed shell (eV)
C60 no. 1528  5                                      0.77                                    5.07
C60 no. 1724  6                                      0.81                                    5.75
C60 no. 1353  8                                      0.84                                    7.12
C60 no. 982   7                                      0.69                                    7.26
C60 no. 1456  7                                      0.71                                    7.31
C60 no. 437   8                                      0.73                                    7.48
C60 no. 522   8                                      0.66                                    7.73
C60 no. 1184  8                                      0.70                                    8.18
C60 no. 402   9                                      0.63                                    8.71
C60 no. 683   10                                     0.71                                    9.04
C60 no. 1177  8                                      0.64                                    9.05
C60 no. 137   9                                      0.63                                    9.19